# Computed bond lengths and angles (isolated molecules, atoms numbered as in the SMILES, hydrogens last)

## CO[C@H]1CSC[C@H](CN)[C@H]([C@H](O)c2cn[nH]n2)[C@H]1SC

bond	length (Å)
C1-O2	1.412
O2-C3	1.426
C3-C4	1.522
C4-S5	1.813
S5-C6	1.805
C6-C7	1.540
C7-C8	1.532
C8-N9	1.463
C7-C10	1.552
C10-C11	1.546
C11-O12	1.421
C11-C13	1.497
C13:C14	1.403
C14:N15	1.330
N15:N16	1.320
N16:N17	1.325
C10-C18	1.547
C18-S19	1.828
S19-C20	1.802
C18-C3	1.528
N17:C13	1.329

angle	value (degrees)
C1-O2-C3	112.8
O2-C3-C4	108.8
O2-C3-C18	106.5
C4-C3-C18	115.5
C3-C4-S5	114.1
C4-S5-C6	99.6
S5-C6-C7	115.9
C6-C7-C8	109.2
C6-C7-C10	115.8
C8-C7-C10	117.0
C7-C8-N9	112.8
C7-C10-C11	108.2
C7-C10-C18	120.1
C11-C10-C18	110.5

## CO[C@H]1CSC[C@H](CN)[C@H]([C@H](O)c2cn[nH]n2)[C@@H]1SC

bond	length (Å)
C1-O2	1.412
O2-C3	1.412
C3-C4	1.519
C4-S5	1.805
S5-C6	1.803
C6-C7	1.534
C7-C8	1.535
C8-N9	1.471
C7-C10	1.545
C10-C11	1.539
C11-O12	1.414
C11-C13	1.495
C13:C14	1.402
C14:N15	1.334
N15:N16	1.321
N16:N17	1.324
C10-C18	1.546
C18-S19	1.826
S19-C20	1.804
C18-C3	1.545
N17:C13	1.333

angle	value (degrees)
C1-O2-C3	113.3
O2-C3-C4	107.4
O2-C3-C18	111.2
C4-C3-C18	115.7
C3-C4-S5	116.9
C4-S5-C6	99.0
S5-C6-C7	116.2
C6-C7-C8	106.2
C6-C7-C10	112.7
C8-C7-C10	119.5
C7-C8-N9	113.2
C7-C10-C11	112.0
C7-C10-C18	118.9
C11-C10-C18	111.4